Conformers, calculated (isolated molecules, atoms numbered as in the SMILES, hydrogens last, ±0.1 kcal/mol)

**CS(=O)(=O)[C@]1(C#Cc2cnco2)CNCO[C@H]1N[C@@H]1CCCN1**

conformer: shape | relative energy (kcal/mol)
1: C1-S2-C5-C6 -58°; O16-C17-N18-C19 -60°; C17-N18-C19-C20 -160° | 0.00
2: C1-S2-C5-C6 42°; O16-C17-N18-C19 -67°; C17-N18-C19-C20 -61°; S2 on C5 axial; C6 on C5 equatorial; N18 on C17 axial; hydrogen bond N14-H···O4 2.16 Å | 2.52
3: C1-S2-C5-C6 -63°; O16-C17-N18-C19 -68°; C17-N18-C19-C20 -63°; S2 on C5 axial; C6 on C5 equatorial; N18 on C17 axial; hydrogen bond N14-H···O3 2.28 Å | 3.26
4: C1-S2-C5-C6 39°; O16-C17-N18-C19 -54°; C17-N18-C19-C20 -61°; S2 on C5 axial; C6 on C5 equatorial; N18 on C17 axial; hydrogen bond N14-H···O4 2.15 Å | 3.59
5: C1-S2-C5-C6 42°; O16-C17-N18-C19 -60°; C17-N18-C19-C20 -135°; S2 on C5 axial; C6 on C5 equatorial; N18 on C17 axial; hydrogen bond N14-H···O3 2.16 Å | 4.32

**CS(=O)(=O)[C@]1(C#Cc2cnco2)CNCO[C@@H]1N[C@@H]1CCCN1**

1: C1-S2-C5-C6 -61°; O16-C17-N18-C19 64°; C17-N18-C19-C20 177°; S2 on C5 axial; C6 on C5 equatorial; N18 on C17 equatorial; hydrogen bond N14-H···O3 2.27 Å | 0.00
2: C1-S2-C5-C6 -175°; O16-C17-N18-C19 66°; C17-N18-C19-C20 173°; S2 on C5 axial; C6 on C5 equatorial; N18 on C17 equatorial; hydrogen bond N18-H···O4 2.16 Å | 0.76
3: C1-S2-C5-C6 -72°; O16-C17-N18-C19 55°; C17-N18-C19-C20 -158°; S2 on C5 equatorial; C6 on C5 axial; N18 on C17 axial | 1.27
4: C1-S2-C5-C6 -60°; O16-C17-N18-C19 64°; C17-N18-C19-C20 -87°; S2 on C5 axial; C6 on C5 equatorial; N18 on C17 equatorial; hydrogen bond N14-H···O3 2.29 Å | 1.48